# Vibrations (calculated, isolated molecules, harmonic)

## C=C(CO/C=C\C#CC)C(F)(F)F, C9H9F3O

Vibrational wavenumbers, cm⁻¹: 8, 13, 29, 49, 70, 90, 174, 175, 227, 244, 314, 329, 343, 366, 421, 439, 480, 556, 584, 596, 656, 696, 752, 768, 803, 815, 921, 944, 978, 1002, 1054, 1057, 1076, 1131, 1168, 1173, 1195, 1218, 1261, 1334, 1362, 1416, 1419, 1441, 1456, 1491, 1492, 1505, 1692, 1720, 2299, 3026, 3047, 3110, 3119, 3124, 3163, 3169, 3203, 3269
Zero-point energy: 425 kJ/mol
Entropy at 298.15 K (vibrations below 60 cm^-1 counted as 60): 498.6 J/(mol K)
Rotational constants (GHz): 1.777, 0.306, 0.289

## C=C(CO/C=C\C#N)C(=O)OC, C8H9NO3

Vibrational wavenumbers, cm⁻¹: 23, 39, 58, 71, 110, 124, 145, 164, 231, 291, 298, 346, 360, 374, 432, 528, 577, 658, 691, 727, 755, 840, 869, 942, 944, 965, 988, 1028, 1045, 1088, 1164, 1186, 1202, 1230, 1266, 1290, 1359, 1422, 1442, 1452, 1486, 1497, 1504, 1508, 1691, 1695, 1768, 2275, 3035, 3068, 3080, 3151, 3174, 3174, 3185, 3241, 3275
Zero-point energy: 422 kJ/mol
Entropy at 298.15 K (vibrations below 60 cm^-1 counted as 60): 477.9 J/(mol K)
Rotational constants (GHz): 2.875, 0.353, 0.316

## C=C(CO/C=C\C#N)C(C)=O, C8H9NO2

Vibrational wavenumbers, cm⁻¹: 26, 46, 62, 82, 123, 140, 150, 258, 298, 323, 329, 359, 432, 513, 576, 581, 584, 726, 734, 752, 791, 942, 944, 948, 979, 993, 1033, 1059, 1081, 1149, 1182, 1264, 1289, 1337, 1398, 1422, 1445, 1453, 1482, 1488, 1501, 1687, 1693, 1732, 2276, 3039, 3053, 3084, 3126, 3168, 3169, 3174, 3242, 3264
Zero-point energy: 407 kJ/mol
Entropy at 298.15 K (vibrations below 60 cm^-1 counted as 60): 457.0 J/(mol K)
Rotational constants (GHz): 2.892, 0.465, 0.403